**Electron affinities of radicals, calculated (gas phase, 298.15 K, from a machine-learned potential, ±0.6 kcal/mol)**

| radical | anion | electron affinity (kcal/mol) |
| --- | --- | --- |
| COCCC([O])(OC)c1ccc(F)cc1 | COCCC([O-])(OC)c1ccc(F)cc1 | 68.7 |